Geometry, computed (isolated molecules, Å, at the energy minimum)

**C#Cc1cc(B(O)O)[nH]n1, C5H5BN2O2**

15
C#Cc1cc(B(O)O)[nH]n1 C5H5BN2O2
N -1.6388 -0.9106 0.1090
H 1.3722 -0.0701 1.1623
H -0.8784 -3.1351 4.0001
O 2.0110 1.9069 -1.3449
C -0.8137 -2.5188 3.1384
C -0.7543 -1.8267 2.1528
B 0.7563 1.4141 -1.5287
H -1.7579 0.1705 -1.5964
O 0.0410 1.8035 -2.6184
H 2.4458 1.5775 -0.5585
C 0.0681 0.4155 -0.5621
C 0.4468 -0.1860 0.6258
H 0.5258 2.4175 -3.1737
N -1.1810 -0.0611 -0.8070
C -0.6429 -0.9971 1.0014

Rotational constants (GHz): 4.098, 0.695, 0.594

**C#Cc1cc(C#N)[nH]n1, C6H3N3**

12
C#Cc1cc(C#N)[nH]n1 C6H3N3
C 1.2943 0.6114 1.6640
C -1.5040 -0.2938 -2.3443
C 0.4217 0.0616 0.6842
N -2.0837 -0.3145 -3.3465
N -0.8822 -1.3249 -0.2336
C 0.0440 0.6381 -0.5461
H 2.6936 1.5299 3.1926
C -0.8013 -0.2912 -1.1109
H 0.3420 1.5848 -0.9562
C 2.0394 1.1055 2.4720
H -1.4136 -2.1710 -0.3368
N -0.1505 -1.1359 0.8616

Rotational constants (GHz): 6.789, 0.908, 0.801